**Conformers, computed (isolated molecules, atoms numbered as in the SMILES, hydrogens last, ±0.4 kJ/mol)**

CO[C@@H]1CCN[C@@H]([N+](=O)[O-])C1

conformer: shape | energy above the lowest (kJ/mol)
1: C1-O2-C3-C4 -166°; N6-C7-N8-O9 -20°; O2 on C3 equatorial; N8 on C7 axial | 0.00
2: C1-O2-C3-C4 -74°; N6-C7-N8-O9 -20°; O2 on C3 equatorial; N8 on C7 axial | 0.71
3: C1-O2-C3-C4 53°; N6-C7-N8-O9 164°; O2 on C3 equatorial; N8 on C7 axial | 11.03
4: C1-O2-C3-C4 -75°; N6-C7-N8-O9 138°; O2 on C3 axial; N8 on C7 equatorial | 13.06
5: C1-O2-C3-C4 -164°; N6-C7-N8-O9 36°; O2 on C3 axial; N8 on C7 equatorial | 14.66

CO[C@@H](CSC)[C@@]1(O)CC[C@@H](Cl)C[C@@H]1OC(F)(F)F

1: C1-O2-C3-C4 69°; O2-C3-C4-S5 35°; C3-C4-S5-C6 -180°; O2-C3-C7-O8 179°; C3-C7-O8-H29 -69°; C3 on C7 equatorial; O8 on C7 axial; Cl12 on C11 axial; O15 on C14 equatorial | 0.00
2: C1-O2-C3-C4 73°; O2-C3-C4-S5 -96°; C3-C4-S5-C6 -75°; O2-C3-C7-O8 49°; C3-C7-O8-H29 -46°; C3 on C7 equatorial; O8 on C7 axial; Cl12 on C11 axial; O15 on C14 equatorial; hydrogen bond O8-H···O2 2.10 Å | 4.00
3: C1-O2-C3-C4 106°; O2-C3-C4-S5 -77°; C3-C4-S5-C6 176°; O2-C3-C7-O8 44°; C3-C7-O8-H29 -47°; C3 on C7 equatorial; O8 on C7 axial; Cl12 on C11 axial; O15 on C14 equatorial; hydrogen bond O8-H···O2 2.09 Å | 5.18
4: C1-O2-C3-C4 156°; O2-C3-C4-S5 -157°; C3-C4-S5-C6 72°; O2-C3-C7-O8 -146°; C3-C7-O8-H29 -48°; C3 on C7 equatorial; O8 on C7 axial; Cl12 on C11 axial; O15 on C14 equatorial | 5.49
5: C1-O2-C3-C4 87°; O2-C3-C4-S5 73°; C3-C4-S5-C6 -70°; O2-C3-C7-O8 -63°; C3-C7-O8-H29 -49°; C3 on C7 equatorial; O8 on C7 axial; Cl12 on C11 axial; O15 on C14 equatorial | 7.35

CO[C@@H](CSC)[C@@]1(O)CC[C@H](Cl)C[C@H]1OC(F)(F)F

1: C1-O2-C3-C4 56°; O2-C3-C4-S5 60°; C3-C4-S5-C6 -167°; O2-C3-C7-O8 -50°; C3-C7-O8-H29 39°; C3 on C7 equatorial; O8 on C7 axial; Cl12 on C11 equatorial; O15 on C14 axial; hydrogen bond O8-H···O2 2.04 Å | 0.00
2: C1-O2-C3-C4 68°; O2-C3-C4-S5 -100°; C3-C4-S5-C6 -180°; O2-C3-C7-O8 57°; C3-C7-O8-H29 -41°; C3 on C7 equatorial; O8 on C7 axial; Cl12 on C11 equatorial; O15 on C14 axial; hydrogen bond O8-H···O2 2.08 Å | 0.78
3: C1-O2-C3-C4 70°; O2-C3-C4-S5 -100°; C3-C4-S5-C6 -170°; O2-C3-C7-O8 -57°; C3-C7-O8-H29 47°; C3 on C7 equatorial; O8 on C7 axial; Cl12 on C11 equatorial; O15 on C14 axial; hydrogen bond O8-H···O2 2.17 Å | 4.06
4: C1-O2-C3-C4 96°; O2-C3-C4-S5 -172°; C3-C4-S5-C6 -171°; O2-C3-C7-O8 163°; C3-C7-O8-H29 68°; C3 on C7 axial; O8 on C7 equatorial; Cl12 on C11 axial; O15 on C14 equatorial | 11.72
5: C1-O2-C3-C4 114°; O2-C3-C4-S5 -58°; C3-C4-S5-C6 88°; O2-C3-C7-O8 -54°; C3-C7-O8-H29 47°; C3 on C7 axial; O8 on C7 equatorial; Cl12 on C11 axial; O15 on C14 equatorial; hydrogen bond O8-H···O2 2.15 Å | 11.74

CO[C@@H](CSC)[C@]1(O)CC[C@@H](Cl)C[C@@H]1OC(F)(F)F

1: C1-O2-C3-C4 106°; O2-C3-C4-S5 -57°; C3-C4-S5-C6 87°; O2-C3-C7-O8 -49°; C3-C7-O8-H29 41°; C3 on C7 equatorial; O8 on C7 axial; Cl12 on C11 equatorial; O15 on C14 axial; hydrogen bond O8-H···O2 2.05 Å | 0.00
2: C1-O2-C3-C4 111°; O2-C3-C4-S5 -67°; C3-C4-S5-C6 -77°; O2-C3-C7-O8 42°; C3-C7-O8-H29 -41°; C3 on C7 equatorial; O8 on C7 axial; Cl12 on C11 equatorial; O15 on C14 axial; hydrogen bond O8-H···O2 1.97 Å | 3.59
3: C1-O2-C3-C4 69°; O2-C3-C4-S5 -102°; C3-C4-S5-C6 -74°; O2-C3-C7-O8 -63°; C3-C7-O8-H29 45°; C3 on C7 equatorial; O8 on C7 axial; Cl12 on C11 equatorial; O15 on C14 axial; hydrogen bond O8-H···O2 2.26 Å | 5.41
4: C1-O2-C3-C4 81°; O2-C3-C4-S5 -83°; C3-C4-S5-C6 -160°; O2-C3-C7-O8 45°; C3-C7-O8-H29 -37°; C3 on C7 equatorial; O8 on C7 axial; Cl12 on C11 equatorial; O15 on C14 axial; hydrogen bond O8-H···O2 1.93 Å | 8.22
5: C1-O2-C3-C4 85°; O2-C3-C4-S5 47°; C3-C4-S5-C6 -83°; O2-C3-C7-O8 42°; C3-C7-O8-H29 -38°; C3 on C7 equatorial; O8 on C7 axial; Cl12 on C11 equatorial; O15 on C14 axial; hydrogen bond O8-H···O2 1.93 Å | 14.12

CC(C)c1nc(O)c2[nH]c(O)nc2n1

1: C1-C2-C4-N5 62°; N5-C6-O7-H22 0°; N9-C10-O11-H24 180° | 0.00
2: C1-C2-C4-N5 119°; N5-C6-O7-H22 0°; N9-C10-O11-H24 180° | 0.05
3: C1-C2-C4-N5 119°; N5-C6-O7-H22 0°; N9-C10-O11-H24 1° | 28.80
4: C1-C2-C4-N5 61°; N5-C6-O7-H22 0°; N9-C10-O11-H24 -1° | 28.82
5: C1-C2-C4-N5 62°; N5-C6-O7-H22 -180°; N9-C10-O11-H24 180° | 31.48

CCC(=O)C(=O)c1ccc(OC)cc1

1: C1-C2-C3-O4 1°; C2-C3-C5-O6 -40°; C3-C5-C7-C8 -4°; C9-C10-O11-C12 -1° | 0.00
2: C1-C2-C3-O4 -1°; C2-C3-C5-O6 -40°; C3-C5-C7-C8 -6°; C9-C10-O11-C12 -180° | 0.69
3: C1-C2-C3-O4 117°; C2-C3-C5-O6 -41°; C3-C5-C7-C8 -6°; C9-C10-O11-C12 0° | 2.75
4: C1-C2-C3-O4 81°; C2-C3-C5-O6 29°; C3-C5-C7-C8 -173°; C9-C10-O11-C12 180° | 4.92